Calculated geometry (isolated molecules, Å, at the energy minimum):

30
C12H16O2
H 1.0382 -1.3531 -2.4572
C -0.3837 -1.7502 -4.0311
H -1.0315 -0.0891 -1.9467
C 1.5461 0.6698 2.4397
H -2.7780 -1.3057 -1.2057
H 0.5711 -0.7205 -0.1176
C -1.3423 -0.4570 0.7619
C -0.9165 -1.1365 -1.6403
C -0.4236 -1.1669 -0.2023
H -0.3434 -1.1199 2.5370
O -2.4490 -0.0718 0.4388
O -2.1628 -1.8033 -1.7542
H 0.4377 4.2102 1.3869
C 0.2098 0.9054 2.1262
C 0.0584 -1.8205 -2.5776
H -1.6523 0.0524 2.7945
H 0.1567 -2.8630 -2.2652
H -0.4883 -0.7136 -4.3532
H -1.3456 -2.2401 -4.1600
C 2.0843 2.9765 2.0009
C 0.7513 3.2194 1.6835
C 2.4799 1.6998 2.3802
H 1.8571 -0.3237 2.7363
H 0.3412 -2.2331 -4.6841
H 2.8086 3.7770 1.9516
H -0.3322 -2.2059 0.1311
C -0.1798 2.1904 1.7452
H -1.2159 2.3787 1.4941
C -0.8087 -0.2091 2.1583
H 3.5132 1.5033 2.6289
SMILES: CC[C@@H](O)CC(=O)Cc1ccccc1

18
C7H8O3
C -0.7578 -0.9131 -0.3736
H 2.7742 0.4237 2.2335
C -1.6971 -0.0113 -0.2749
H 0.0675 -2.6886 -1.1009
C -2.4032 2.3992 -0.7406
H -1.0439 1.1896 -1.9729
C 1.5040 -1.6982 0.1932
H 3.0713 -1.3381 2.2190
H 3.6688 -0.3354 0.8877
O -3.1098 1.5055 -1.6010
O 2.3777 -2.5214 0.0786
H -2.7901 2.4636 0.2686
C 2.8688 -0.4595 1.6129
C 0.1947 -1.8064 -0.4891
O 1.6103 -0.5936 0.9443
C -1.7871 1.1487 -1.1865
H -2.4508 -0.0960 0.4993
H -2.0976 3.3313 -1.1973
SMILES: COC(=O)C=C=C[C@@H]1CO1